**Calculated enthalpies of isomers of C6H13BO5 (gas phase, 298.15 K, ±2 kJ/mol)**

isomer	ΔH relative to the lowest isomer listed (kJ/mol)
CO[C@@](O)(CB(O)O)CC(C)=O	0.0
COC(CC(C)=O)(OC)B(O)O	80.0